## Computed isomers (isolated molecules, 298.15 K)

### C9H7FN2O (±0.02 eV)

isomer	enthalpy above the lowest of these (eV)
N#CC[C@H](N=O)c1ccc(F)cc1	2.766
C#CNC(=O)Nc1ccc(F)cc1	1.507
N#C[C@H](F)NC(=O)c1ccccc1	0.276
N#CCNC(=O)c1cccc(F)c1	0.231
N#CCC(=O)Nc1cccc(F)c1	0.043
N#Cc1cccc(C(=O)NCF)c1	0.000

### C16H16ClN3OS (±0.014 eV)

isomer	enthalpy above the lowest of these (eV)
Clc1cnc(C[C@H]2COCSC2)nc1/N=C\c1ccccc1	0.097
Clc1cnc(C[C@H]2COCSC2)nc1/N=C/c1ccccc1	0.000

### C14H15NO (±0.011 eV)

isomer	enthalpy above the lowest of these (eV)
N#Cc1ccc([C@H]2CCC=C[C@H]2CO)cc1	0.059
N#Cc1ccc([C@H]2CCC=C[C@@H]2CO)cc1	0.000

### C12H13F2N3O4S (±0.014 eV)

isomer	enthalpy above the lowest of these (eV)
C=Cc1ncsc1NC(=O)[C@]1(C(F)F)[C@@H](C[N+](=O)[O-])[C@H]1OC	0.082
C=Cc1ncsc1NC(=O)[C@]1(C(F)F)[C@@H](C[N+](=O)[O-])[C@@H]1OC	0.044
C=Cc1ncsc1NC(=O)[C@]1(C(F)F)[C@H](C[N+](=O)[O-])[C@H]1OC	0.011
C=Cc1ncsc1NC(=O)[C@@]1(C(F)F)[C@@H](C[N+](=O)[O-])[C@H]1OC	0.000

### C4H8BrNOS (±0.016 eV)

isomer	enthalpy above the lowest of these (eV)
S[C@H]1CN(Br)CCO1	1.894
CN(CS)C(=O)CBr	0.444
CSCNC(=O)CBr	0.177
CSCC(=O)NCBr	0.067
CC(=O)NC[C@H](S)Br	0.000

### C9H19NO3S (±0.01 eV)

isomer	enthalpy above the lowest of these (eV)
CC(C)[C@H]1CC[C@@H](S(N)(=O)=O)COC1	0.025
CC(C)[C@H]1CC[C@H](S(N)(=O)=O)COC1	0.000

### C8H14FNO (±0.009 eV)

isomer	enthalpy above the lowest of these (eV)
N[C@H](CO)[C@@H]1C[C@H](F)[C@H]2C[C@H]21	0.003
N[C@H](CO)[C@H]1C[C@@H](F)[C@@H]2C[C@H]12	0.001
N[C@H](CO)[C@H]1C[C@@H](F)[C@H]2C[C@@H]12	0.000

### C5H12NOP (±0.008 eV)

isomer	enthalpy above the lowest of these (eV)
CP(C)[C@H]1C[N@@]1CO	0.033
CP(C)[C@H]1C[N@]1CO	0.000